Distorted molecules: calculated positions (bohr) and forces (hartree/bohr, ±0.00018); atoms in the order of the SMILES, hydrogens last

O=C(/C=C\[C@H](O)S)C(F)F

Energy above the relaxed shape: 0.0110 hartree

16
positions, forces
O 2.319 -1.695 -1.208 -0.0040 0.0188 0.0218
C 1.998 -0.393 0.717 0.0169 -0.0349 -0.0153
C -0.289 0.907 1.453 0.0280 0.0081 0.0126
C -2.474 0.946 0.288 -0.0611 0.0036 -0.0179
C -3.453 -0.547 -1.969 0.0040 -0.0222 0.0127
O -2.533 -3.078 -2.243 0.0031 0.0283 0.0051
S -3.018 1.434 -4.693 -0.0239 0.0021 -0.0144
C 4.276 -0.199 2.556 -0.0495 -0.0012 0.0178
F 3.477 -0.996 4.967 0.0107 0.0117 -0.0278
F 4.897 2.245 2.688 0.0098 0.0038 0.0056
H -0.061 2.138 3.037 0.0013 0.0049 0.0085
H -3.989 2.260 1.008 0.0208 -0.0146 -0.0058
H -5.527 -0.728 -1.757 0.0119 0.0017 -0.0025
H -0.691 -2.884 -2.282 -0.0085 -0.0052 -0.0010
H -0.636 1.945 -4.370 0.0209 0.0026 0.0053
H 5.766 -1.391 1.969 0.0197 -0.0077 -0.0048

O=C[C@H](/C=C\O)C1CCC1

Energy above the relaxed shape: 0.2840 hartree

22
positions, forces
O -1.074 2.818 5.102 0.0303 -0.0664 -0.1059
C -0.810 1.013 3.273 -0.0937 0.0120 0.2612
C -0.546 1.167 0.817 0.0689 -0.0184 -0.1597
C -2.976 1.739 -0.503 0.1130 0.2126 0.1778
C -3.413 4.416 -0.031 -0.1861 -0.2980 -0.2620
O -3.052 6.055 1.304 0.1153 0.1904 0.1915
C 0.500 -1.202 -0.344 -0.0360 -0.1512 0.0781
C 3.073 -2.677 1.033 -0.0111 0.0454 -0.0980
C 3.297 -3.823 -1.911 0.0386 -0.0370 0.0114
C 1.378 -1.989 -2.921 -0.0252 0.0749 -0.0528
H -1.624 -0.871 4.036 0.0209 0.0215 -0.0108
H 1.057 2.409 0.492 -0.0008 0.0252 -0.0117
H -3.668 0.685 -1.695 -0.0767 -0.0981 -0.1246
H -5.253 4.573 -1.181 0.0198 0.0222 0.0081
H -1.543 5.560 2.336 -0.0131 0.0162 0.0142
H -1.099 -3.106 -0.098 0.0313 0.0575 0.0108
H 2.987 -4.029 2.528 -0.0041 0.0011 0.0114
H 4.549 -1.110 1.100 -0.0139 -0.0265 0.0107
H 5.382 -3.777 -2.679 -0.0436 0.0000 0.0113
H 2.561 -5.930 -2.191 0.0157 0.0458 0.0125
H 1.871 0.076 -3.587 0.0176 -0.0432 -0.0106
H -0.147 -2.695 -4.423 0.0329 0.0140 0.0371